**Electron affinities of radicals, calculated (gas phase, 298.15 K, machine-learned potential, ±0.6 kcal/mol)**

radical,anion,electron affinity (kcal/mol)
CN(C)CC(=O)c1cccc(C[NH])c1,CN(C)CC(=O)c1cccc(C[NH-])c1,29.2
CN(C)[CH]C(=O)c1cccc(C(C)(C)C)c1,CN(C)[CH-]C(=O)c1cccc(C(C)(C)C)c1,32.4
CN(C)[CH]C(=O)c1cccc(C2CC2)c1,CN(C)[CH-]C(=O)c1cccc(C2CC2)c1,33.4
CN(C)[CH]C(=O)c1cccc(CN)c1,CN(C)[CH-]C(=O)c1cccc(CN)c1,34.0
CN(C)[CH]C(=O)c1cccc(Br)c1,CN(C)[CH-]C(=O)c1cccc(Br)c1,36.5
CN(C)[CH]C(=O)c1cccc(C(=O)O)c1,CN(C)[CH-]C(=O)c1cccc(C(=O)O)c1,36.5
CN(C)[CH]C(=O)c1cccc(C(F)(F)F)c1,CN(C)[CH-]C(=O)c1cccc(C(F)(F)F)c1,38.2
CN(C)[CH]C(=O)c1cccc(C=O)c1,CN(C)[CH-]C(=O)c1cccc(C=O)c1,38.7
CCc1cccc(C(=O)[CH]OC)c1,CCc1cccc(C(=O)[CH-]OC)c1,39.6
[CH2]C(=O)NCC(=O)c1cccc(CC)c1,[CH2-]C(=O)NCC(=O)c1cccc(CC)c1,45.0
CCc1cccc(C(=O)[CH]SC)c1,CCc1cccc(C(=O)[CH-]SC)c1,46.1
[CH2]C(=O)OCC(=O)c1cccc(CC)c1,[CH2-]C(=O)OCC(=O)c1cccc(CC)c1,46.4
CCc1cccc(C(=O)[CH]NC(C)=O)c1,CCc1cccc(C(=O)[CH-]NC(C)=O)c1,47.2
CCc1cccc(C(=O)[CH]OC(C)=O)c1,CCc1cccc(C(=O)[CH-]OC(C)=O)c1,51.5
[CH2]S(=O)(=O)CC(=O)c1cccc(CC)c1,[CH2-]S(=O)(=O)CC(=O)c1cccc(CC)c1,59.5
CCc1cccc(C(=O)C[N]C(C)=O)c1,CCc1cccc(C(=O)C[N-]C(C)=O)c1,74.9
CCc1cccc(C(=O)[CH]S(C)(=O)=O)c1,CCc1cccc(C(=O)[CH-]S(C)(=O)=O)c1,76.1
CN(C)CC(=O)c1cccc(C([O])=O)c1,CN(C)CC(=O)c1cccc(C(=O)[O-])c1,88.6